Geometry and vibrations, computed (isolated molecules, Å, at the energy minimum)

C=C(/C=C\S(C)(=O)=O)c1ccc(C(F)(F)F)cc1, C12H11F3O2S:

Frequencies (harmonic, cm-1): 3, 18, 46, 52, 72, 104, 141, 170, 184, 207, 228, 257, 262, 321, 329, 366, 397, 408, 415, 442, 466, 500, 519, 538, 583, 595, 605, 643, 667, 702, 712, 753, 774, 793, 805, 855, 858, 868, 958, 962, 976, 979, 982, 994, 996, 1035, 1090, 1124, 1134, 1169, 1180, 1207, 1210, 1217, 1295, 1331, 1343, 1349, 1359, 1371, 1399, 1437, 1457, 1460, 1465, 1557, 1619, 1661, 1665, 1667, 3062, 3136, 3159, 3166, 3181, 3182, 3195, 3197, 3206, 3218, 3263
Zero-point energy: 131.9 kcal/mol
Entropy at 298.15 K (vibrations below 60 cm^-1 counted as 60): 553.7 J/(mol K)
Rotational constants (GHz): 1.112, 0.138, 0.132

29
C=C(/C=C\S(C)(=O)=O)c1ccc(C(F)(F)F)cc1 C12H11F3O2S
F -5.164 -1.280 -0.470
O 4.346 0.741 0.378
H -0.352 -0.216 -1.590
C -1.241 -0.606 1.655
H 2.049 1.923 -1.991
H 3.079 2.900 -0.908
C -3.175 -0.271 0.269
C -0.985 -0.298 -0.716
H 2.788 -0.259 1.851
C 1.717 -0.168 1.766
C 2.852 -0.811 -1.129
C 2.528 1.968 -1.018
C -2.618 -0.488 1.524
C -4.661 -0.174 0.096
H 1.336 -2.163 -0.798
S 3.749 0.697 -0.925
F -4.998 0.851 -0.698
H -0.813 -0.803 2.627
H -3.256 -0.573 2.391
H 1.177 0.290 2.583
C 1.774 -1.230 -0.456
C -2.360 -0.179 -0.854
F -5.296 -0.004 1.259
H 1.814 1.852 -0.208
H -2.798 -0.011 -1.827
C -0.405 -0.500 0.541
O 4.575 0.803 -2.091
H 3.271 -1.401 -1.933
C 1.068 -0.591 0.671

C=C(/C=C/S(C)(=O)=O)c1ccc([N+](=O)[O-])cc1, C11H11NO4S:

Frequencies (harmonic, cm-1): 29, 32, 40, 62, 83, 110, 149, 167, 192, 211, 243, 269, 284, 320, 325, 371, 420, 427, 466, 502, 514, 528, 580, 606, 612, 649, 701, 723, 762, 774, 782, 831, 853, 860, 869, 885, 945, 972, 983, 989, 990, 1003, 1010, 1035, 1120, 1131, 1143, 1175, 1198, 1224, 1311, 1318, 1339, 1353, 1365, 1379, 1386, 1431, 1448, 1461, 1462, 1535, 1585, 1635, 1649, 1650, 1676, 3060, 3152, 3165, 3168, 3177, 3196, 3197, 3198, 3235, 3236, 3248
Zero-point energy: 130.3 kcal/mol
Entropy at 298.15 K (vibrations below 60 cm^-1 counted as 60): 538.5 J/(mol K)
Rotational constants (GHz): 0.838, 0.180, 0.161

28
C=C(/C=C/S(C)(=O)=O)c1ccc([N+](=O)[O-])cc1 C11H11NO4S
N 3.461 1.494 -2.795
H -0.885 2.302 -1.541
H -2.659 -1.155 0.936
O 0.090 -2.778 3.154
C -0.262 0.280 -1.191
C 2.169 1.072 -2.239
H -3.668 -0.226 -0.985
H -2.671 0.545 -2.343
C -0.675 -0.947 1.512
C -0.688 -0.561 4.244
O 4.343 0.652 -2.877
C -1.583 -0.142 -0.663
H -0.810 -1.059 5.204
C 1.144 2.000 -2.154
O -2.328 -2.196 3.073
H 0.323 -0.174 4.148
C -0.074 1.593 -1.627
H 0.658 -1.651 -0.962
C 0.796 -0.629 -1.288
C -1.681 -0.787 0.646
H -1.430 0.223 4.122
H 2.841 -0.930 -1.911
S -0.951 -1.803 3.018
H 1.309 3.011 -2.490
C 2.018 -0.240 -1.818
H 0.344 -0.631 1.338
C -2.704 0.076 -1.370
O 3.574 2.661 -3.140

C=C(/C=C\S(C)(=O)=O)c1ccc([N+](=O)[O-])cc1, C11H11NO4S:

Frequencies (harmonic, cm-1): 20, 35, 54, 63, 76, 111, 144, 200, 208, 217, 234, 277, 295, 332, 378, 380, 418, 426, 459, 495, 516, 534, 550, 600, 638, 657, 697, 715, 724, 767, 786, 799, 849, 853, 873, 881, 958, 963, 976, 980, 989, 996, 1000, 1033, 1118, 1126, 1137, 1169, 1202, 1215, 1295, 1326, 1343, 1348, 1372, 1386, 1397, 1433, 1457, 1460, 1464, 1535, 1584, 1645, 1649, 1662, 1667, 3062, 3136, 3160, 3166, 3181, 3187, 3196, 3202, 3235, 3235, 3264
Zero-point energy: 130.3 kcal/mol
Entropy at 298.15 K (vibrations below 60 cm^-1 counted as 60): 534.7 J/(mol K)
Rotational constants (GHz): 1.257, 0.168, 0.158

28
C=C(/C=C\S(C)(=O)=O)c1ccc([N+](=O)[O-])cc1 C11H11NO4S
C -0.899 0.887 -1.656
H 1.273 3.904 0.605
H -0.295 3.131 0.969
O -0.682 4.690 -1.287
C -1.064 2.211 -1.748
C 0.626 -3.051 0.791
C 0.582 3.110 0.329
C 0.825 -2.096 -0.192
H -1.768 0.281 -1.895
C 1.495 0.329 -1.803
H 1.196 -3.967 0.817
H 1.558 -2.275 -0.965
H 1.081 2.146 0.354
H 1.635 1.084 -2.561
N -0.564 -3.831 2.797
O -1.426 -3.603 3.633
H 2.356 -0.247 -1.493
H -1.869 -1.539 2.526
H -1.506 0.174 0.761
C 0.295 0.123 -1.242
C -1.122 -1.675 1.760
O 1.245 3.397 -2.168
C -0.910 -0.728 0.767
H -2.001 2.635 -2.083
S 0.088 3.483 -1.325
O 0.129 -4.836 2.764
C -0.345 -2.821 1.755
C 0.070 -0.917 -0.212